**Computed isomers (gas phase, 298.15 K)**

C8H16O2S2 (±2 kJ/mol):

isomer: enthalpy above the lowest of these (kJ/mol)
- C[S@@](=O)CSC(=O)CC(C)(C)C: 39.7
- CS[C@@H]1CCC[C@H](S(C)(=O)=O)C1: 0.0
- CS[C@@H]1CCCC[C@@H]1S(C)(=O)=O: 4.5

C8H14O2 (±0.8 kJ/mol):

- CO[C@@H](C=O)/C=C\C(C)C: 3.5
- CO[C@@H](C=O)/C=C/C(C)C: 0.0

C13H16F2N4O (±1.3 kJ/mol):

- O=C(/C=C/c1cc(C(F)F)nnn1)NC1CCCCC1: 0.0
- O=C(/C=C\c1cc(C(F)F)nnn1)NC1CCCCC1: 16.3

C8H14BN3O7S (±1.3 kJ/mol):

- NC[C@@]1(/C=N/O)SCO[C@H](C(N)=O)[C@@H]1B(O)OC(=O)O: 0.4
- NC[C@@]1(/C=N\O)SCO[C@@H](C(N)=O)[C@@H]1B(O)OC(=O)O: 6.1
- NC[C@@]1(/C=N/O)SCO[C@@H](C(N)=O)[C@H]1B(O)OC(=O)O: 0.0

C7H10BrNO (±0.8 kJ/mol):

- C#CCC/N=C(/CBr)OC: 18.0
- C#CCC/N=C(\CBr)OC: 0.0

C6H10FNO (±0.8 kJ/mol):

- NCCC(=O)/C=C/CF: 0.0
- NCCC(=O)/C=C\CF: 2.1

C7H13NO (±0.8 kJ/mol):

- CO/C=C/[C@@H]1C[C@H]1CN: 0.0
- CO/C=C\[C@@H]1C[C@@H]1CN: 3.9
- CO/C=C\[C@@H]1C[C@H]1CN: 3.4
- CO/C=C/[C@@H]1C[C@@H]1CN: 3.3

C8H14O2S (±0.9 kJ/mol):

- C=CO[C@@H](/C=C\SC)COC: 0.0
- C=CO[C@@H](/C=C/SC)COC: 3.9